Enthalpies of isomers (calculated, gas phase, 298.15 K)

**C2H5ClN2O4S (±1.9 kJ/mol)**

isomer,enthalpy above the lowest of these (kJ/mol)
O=[N+]([O-])CNS(=O)(=O)CCl,0.0
O=[N+]([O-])CS(=O)(=O)NCCl,7.4

**C11H9N5S (±1.1 kJ/mol)**

isomer,enthalpy above the lowest of these (kJ/mol)
C/C(=C\c1cccc2sncc12)c1nn[nH]n1,0.0
C/C(=C/c1cccc2sncc12)c1nn[nH]n1,8.8

**C6H8ClFO (±1.7 kJ/mol)**

isomer,enthalpy above the lowest of these (kJ/mol)
O=C1CC[C@H](F)C[C@H]1Cl,0.0
O=C1CC[C@H](Cl)C[C@H]1F,4.3
O=C(/C=C/CF)CCCl,81.5
O=C(/C=C/CCl)CCF,83.4
O=C[C@H](/C=C/CCl)CF,117.3
C=CO[C@H](/C=C\F)CCl,178.2
C=C[C@H](Cl)OC/C=C/F,182.0
C=C(CCl)CO/C=C\F,198.2

**C11H14O2 (±1 kJ/mol)**

isomer,enthalpy above the lowest of these (kJ/mol)
COc1ccc(C/C=C/CO)cc1,0.0
COc1ccc(C/C=C\CO)cc1,7.1

**C16H10O (±3 kJ/mol)**

isomer,enthalpy above the lowest of these (kJ/mol)
C#Cc1ccc2cc(-c3ccccc3)oc2c1,0.0
C#Cc1cc2ccc(-c3ccccc3)cc2o1,14.6

**C5H9N5O4S (±3 kJ/mol)**

isomer,enthalpy above the lowest of these (kJ/mol)
N[C@H]1COC[C@H]1S(=O)(=O)Nc1nnno1,0.0
CO[C@]1(Oc2nnn[nH]2)C[C@@H]1S(N)(=O)=O,12.9

**C11H18BrNO (±3 kJ/mol)**

isomer,enthalpy above the lowest of these (kJ/mol)
O=C([C@H]1CCC[C@H](Br)C1)[C@@H]1CCNC1,0.0
C=C[C@H]1[C@@H]2CCNC[C@H]2C[C@H]1[C@H](O)Br,70.5

**C5H10N2O (±0.8 kJ/mol)**

isomer,enthalpy above the lowest of these (kJ/mol)
CC(=O)N/C=C(/C)N,0.0
CC(=O)N/C=C(\C)N,14.0